**Calculated conformers (isolated molecules, atoms numbered as in the SMILES, hydrogens last, ±0.004 eV)**

**NCc1cccc(/C=C/C(F)F)c1**

conformer	shape	relative energy (eV)
1	H14-N1-C2-C3 174°; N1-C2-C3-C4 145°; C6-C7-C8-C9 -173°; C8-C9-C10-F11 122°	0.000
2	H14-N1-C2-C3 175°; N1-C2-C3-C4 142°; C6-C7-C8-C9 -4°; C8-C9-C10-F11 -120°	0.000
3	H14-N1-C2-C3 67°; N1-C2-C3-C4 44°; C6-C7-C8-C9 175°; C8-C9-C10-F11 121°	0.003
4	H14-N1-C2-C3 -176°; N1-C2-C3-C4 40°; C6-C7-C8-C9 1°; C8-C9-C10-F11 -122°	0.008
5	H14-N1-C2-C3 67°; N1-C2-C3-C4 -145°; C6-C7-C8-C9 -2°; C8-C9-C10-F11 -126°	0.038

**NCc1cccc(/C=C/c2ccccc2)c1**

conformer	shape	relative energy (eV)
1	H17-N1-C2-C3 -67°; N1-C2-C3-C4 146°; C6-C7-C8-C9 -180°; C8-C9-C10-C11 176°	0.000
2	H17-N1-C2-C3 58°; N1-C2-C3-C4 86°; C6-C7-C8-C9 178°; C8-C9-C10-C11 -179°	0.005
3	H17-N1-C2-C3 58°; N1-C2-C3-C4 89°; C6-C7-C8-C9 -2°; C8-C9-C10-C11 0°	0.006
4	H17-N1-C2-C3 58°; N1-C2-C3-C4 -89°; C6-C7-C8-C9 166°; C8-C9-C10-C11 166°	0.006
5	H17-N1-C2-C3 -57°; N1-C2-C3-C4 -84°; C6-C7-C8-C9 14°; C8-C9-C10-C11 -164°	0.007

**NCc1cccc(/C=C/c2ccncc2)c1**

conformer	shape	relative energy (eV)
1	H17-N1-C2-C3 -68°; N1-C2-C3-C4 150°; C6-C7-C8-C9 178°; C8-C9-C10-C11 176°	0.000
2	H17-N1-C2-C3 -177°; N1-C2-C3-C4 -139°; C6-C7-C8-C9 -2°; C8-C9-C10-C11 -175°	0.005
3	H17-N1-C2-C3 -176°; N1-C2-C3-C4 45°; C6-C7-C8-C9 178°; C8-C9-C10-C11 -1°	0.008
4	H17-N1-C2-C3 -66°; N1-C2-C3-C4 -38°; C6-C7-C8-C9 9°; C8-C9-C10-C11 -169°	0.011

**Nc1ccc(-c2cccc(/C=C/B(O)O)c2)cc1**

conformer	shape	relative energy (eV)
1	H19-N1-C2-C3 27°; C4-C5-C6-C7 142°; C9-C10-C11-C12 176°; C11-C12-B13-O14 -180°; C12-B13-O14-H28 0°	0.000
2	H19-N1-C2-C3 26°; C4-C5-C6-C7 37°; C9-C10-C11-C12 175°; C11-C12-B13-O14 -2°; C12-B13-O14-H28 0°	0.015
3	H19-N1-C2-C3 -27°; C4-C5-C6-C7 -142°; C9-C10-C11-C12 175°; C11-C12-B13-O14 179°; C12-B13-O14-H28 180°	0.109
4	H19-N1-C2-C3 27°; C4-C5-C6-C7 -141°; C9-C10-C11-C12 3°; C11-C12-B13-O14 0°; C12-B13-O14-H28 -180°	0.109
5	H19-N1-C2-C3 157°; C4-C5-C6-C7 143°; C9-C10-C11-C12 4°; C11-C12-B13-O14 14°; C12-B13-O14-H28 4°	0.114